Calculated proton affinities (gas phase, 298.15 K, machine-learned potential, ±0.5 kcal/mol)

CC(=O)C(=O)CCl

ion formed: atom; proton affinity (kcal/mol)
- CC(=[OH+])C(=O)CCl: O; 184.9
- CC(=O)C(=[OH+])CCl: O; 182.6

CS(=O)COC=CC=O

- CS(=[OH+])COC=CC=O: O; 217.9

CC(=N)OCCCl

- CC(=[NH2+])OCCCl: N; 223.7
- CC(=N)[OH+]CCCl: O; 184.4

NC(=O)C1CC(N)C1

- NC(=O)C1CC([NH3+])C1: N; 235.2

C=C(C)CC(=NC)OC

- C=C(C)CC(=[NH+]C)OC: N; 233.6
- C=C(C)CC(=NC)[OH+]C: O; 190.6

O=[N+]([O-])CC=CS

- O=[N+]([O-])CC=C[SH2+]: S; 177.0

O=C(CC1CC1)NCO

- OCNC(=[OH+])CC1CC1: O; 212.8

C#CC1CN(N)CCO1

- C#CC1C[NH+](N)CCO1: N; 221.5
- C#CC1CN([NH3+])CCO1: N; 211.2
- C#CC1CN(N)CC[OH+]1: O; 194.2

CSCC=NCBr

- CSCC=[NH+]CBr: N; 216.6

CC(C)CC(O)=CCl

- CC(C)CC([OH2+])=CCl: O; 177.7